# Electron affinities of radicals (calculated, gas phase, 298.15 K, ±0.02 eV)

radical	anion	electron affinity (eV)
[CH2]C(=O)CNC(=O)NC[N+](=O)[O-]	[CH2-]C(=O)CNC(=O)NC[N+](=O)[O-]	2.915
CC(=O)[CH]NC(=O)NC[N+](=O)[O-]	CC(=O)[CH-]NC(=O)NC[N+](=O)[O-]	2.397
CC(=O)C[N]C(=O)NC[N+](=O)[O-]	CC(=O)C[N-]C(=O)NC[N+](=O)[O-]	3.464
CC(=O)CNC(=O)[N]C[N+](=O)[O-]	CC(=O)CNC(=O)[N-]C[N+](=O)[O-]	3.586
[O]C(=O)c1nc[nH]n1	O=C([O-])c1nc[nH]n1	3.500
O=C(O)C1=N[N]C=N1	O=C(O)c1nc[n-]n1	4.379
NCC[N]S(=O)(=O)CBr	NCC[N-]S(=O)(=O)CBr	3.511
NCCNS(=O)(=O)[CH]Br	NCCNS(=O)(=O)[CH-]Br	2.465
[CH2]C(=O)NCOc1cccc(C(F)(F)F)c1	[CH2-]C(=O)NCOc1cccc(C(F)(F)F)c1	2.215
CC(=O)[N]COc1cccc(C(F)(F)F)c1	CC(=O)[N-]COc1cccc(C(F)(F)F)c1	3.356
C=Cc1cc([O])c(C(=O)OC)o1	C=Cc1cc([O-])c(C(=O)OC)o1	2.626